Geometry and vibrations of CS(=O)(=O)/C=N/CF, C3H6FNO2S (computed, isolated molecules, Å, at the energy minimum):

Frequencies (harmonic, cm-1): 55, 108, 143, 195, 226, 242, 312, 345, 400, 450, 521, 619, 733, 907, 910, 974, 976, 1036, 1075, 1104, 1176, 1294, 1319, 1357, 1379, 1417, 1453, 1459, 1501, 1711, 3072, 3080, 3117, 3137, 3177, 3195
Zero-point energy: 2.738 eV
Entropy at 298.15 K (vibrations below 60 cm^-1 counted as 60): 387.8 J/(mol K)
Rotational constants (GHz): 3.688, 0.930, 0.878

14
CS(=O)(=O)/C=N/CF C3H6FNO2S
C -1.067 1.318 -1.228
S -0.431 1.518 0.400
O 0.610 2.500 0.380
O -1.522 1.645 1.319
C 0.348 -0.037 0.758
N 0.343 -0.960 -0.102
C 0.975 -2.202 0.211
F 1.537 -2.239 1.471
H -1.792 0.511 -1.235
H -1.543 2.270 -1.454
H -0.248 1.123 -1.911
H 0.795 -0.081 1.750
H 0.227 -2.990 0.155
H 1.767 -2.377 -0.514